## Geometry (computed, isolated molecules, Å, at the energy minimum)

### Nc1cccc(CCOC#C[C@H]2SC[C@H]3SCN[C@@]34CCC[C@@H]24)c1, C19H24N2OS2

48
Nc1cccc(CCOC#C[C@H]2SC[C@H]3SCN[C@@]34CCC[C@@H]24)c1 C19H24N2OS2
N 1.84 -3.06 -0.21
C 1.23 -2.28 -1.19
C 1.97 -1.30 -1.87
C 1.38 -0.54 -2.86
C 0.04 -0.74 -3.21
C -0.70 -1.72 -2.56
C -2.14 -1.96 -2.93
C -3.13 -1.54 -1.86
O -3.06 -0.11 -1.67
C -2.66 0.26 -0.48
C -2.28 0.60 0.61
C -1.83 0.96 1.95
S -1.58 -0.56 2.93
C -0.01 -1.09 2.21
C 0.99 0.01 2.45
S 2.74 -0.36 2.10
C 3.06 1.46 1.83
N 1.83 2.19 2.04
C 0.72 1.30 1.67
C 0.69 1.21 0.14
C 0.01 2.53 -0.29
C -0.77 3.04 0.94
C -0.63 1.95 2.01
C -0.11 -2.47 -1.55
H 2.52 -2.55 0.34
H 1.19 -3.54 0.39
H 3.01 -1.15 -1.60
H 1.96 0.21 -3.37
H -0.41 -0.14 -3.98
H -2.30 -3.02 -3.13
H -2.38 -1.42 -3.85
H -2.92 -2.03 -0.91
H -4.15 -1.76 -2.17
H -2.66 1.45 2.47
H -0.13 -1.32 1.15
H 0.26 -2.01 2.74
H 0.93 0.26 3.51
H 3.83 1.81 2.52
H 3.42 1.58 0.81
H 1.74 2.41 3.02
H 1.68 1.10 -0.28
H 0.10 0.36 -0.18
H 0.76 3.26 -0.59
H -0.64 2.36 -1.14
H -1.82 3.25 0.71
H -0.33 3.97 1.32
H -0.61 2.35 3.03
H -0.68 -3.24 -1.04

Rotational constants (GHz): 0.285, 0.203, 0.166

### Nc1cccc(CO)c1NO, C7H10N2O2

21
Nc1cccc(CO)c1NO C7H10N2O2
N -1.81 -1.03 1.84
C -1.26 -0.10 0.94
C -1.90 1.10 0.64
C -1.31 2.01 -0.23
C -0.10 1.70 -0.82
C 0.58 0.51 -0.53
C 1.88 0.25 -1.24
O 1.95 -1.04 -1.86
C 0.00 -0.38 0.39
N 0.55 -1.63 0.74
O 1.97 -1.66 0.78
H -2.72 -0.75 2.17
H -1.87 -1.96 1.45
H -2.86 1.31 1.09
H -1.81 2.94 -0.46
H 0.35 2.39 -1.53
H 2.02 1.03 -2.00
H 2.72 0.29 -0.56
H 1.16 -1.16 -2.39
H 0.27 -1.86 1.69
H 2.19 -1.95 -0.12

Rotational constants (GHz): 1.603, 1.037, 0.674

### Nc1cccc(F)c1O, C6H6FNO

15
Nc1cccc(F)c1O C6H6FNO
N 1.19 -1.67 -1.05
C 0.50 -0.75 -0.27
C 0.36 -0.88 1.11
C -0.29 0.10 1.86
C -0.82 1.23 1.25
C -0.68 1.34 -0.11
F -1.18 2.41 -0.77
C -0.04 0.39 -0.89
O 0.08 0.51 -2.24
H 1.17 -2.61 -0.69
H 0.96 -1.62 -2.03
H 0.78 -1.75 1.60
H -0.38 -0.03 2.93
H -1.33 2.00 1.81
H -0.34 1.33 -2.51

Rotational constants (GHz): 2.345, 1.815, 1.024